**Geometry, computed (gas phase, Å, at the energy minimum)**

27
C9H16O2
C -1.677 1.138 0.383
H -0.461 1.084 -1.381
H 2.496 -1.177 1.242
H -4.483 0.714 -0.046
C -2.787 1.995 -0.181
C 1.218 -0.618 -0.341
H 0.889 -0.853 -1.352
H 1.032 0.711 1.275
O 0.105 2.675 -0.183
H 1.340 -3.341 -0.578
C 2.231 -1.551 0.250
C 0.707 0.447 0.273
H -0.575 3.216 -0.599
H 3.248 -1.947 -1.617
C -4.179 1.700 0.306
H 3.936 -0.603 -0.704
H -1.984 0.090 0.336
H -1.572 1.384 1.444
C 3.489 -1.591 -0.614
C -0.337 1.334 -0.322
H 4.230 -2.268 -0.188
H -4.871 2.449 -0.064
H 2.371 -3.640 0.820
H -4.199 1.671 1.396
O -2.570 2.876 -0.990
H 0.761 -2.943 1.040
C 1.640 -2.952 0.397

Structure: CC(=O)C[C@@H](O)/C=C/C(C)C

21
C7H10F2O2
H -0.588 -0.316 -4.466
C -0.426 0.634 0.099
H -1.096 -0.389 2.544
O -1.739 0.181 0.342
C -0.064 -0.077 2.459
C -0.553 0.100 -2.373
O -1.606 0.704 -2.405
H 0.212 -1.184 -0.862
H 0.880 -1.318 3.962
H 0.231 -1.552 -3.476
H 1.036 -0.026 -3.793
H 1.239 0.190 -1.223
F 2.035 0.220 3.490
H -2.241 0.410 -0.448
C 0.782 -0.273 3.668
C 0.063 -0.484 -3.614
F 0.239 0.392 4.727
C 0.401 0.444 1.329
H -0.440 1.703 -0.145
C 0.199 -0.111 -1.077
H 1.437 0.753 1.263

Structure: CC(=O)C[C@@H](O)/C=C/C(F)F

21
C7H10F2O2
H -0.035 -3.232 -0.823
F 1.396 0.794 -2.073
O -1.490 0.929 1.511
O -2.216 -1.500 0.358
C 1.278 2.282 -0.246
C -0.551 -3.184 0.137
C 0.029 -0.726 0.588
C 0.574 1.691 0.719
H -0.021 2.178 -1.991
H 2.087 2.961 -0.016
H -2.189 0.284 1.350
C -1.033 -1.779 0.362
C 1.021 2.057 -1.698
H 0.805 1.899 1.756
H -1.390 -3.872 0.136
H 0.170 -3.464 0.904
F 1.763 2.920 -2.435
H -0.970 0.828 -0.485
C -0.522 0.696 0.506
H 0.463 -0.895 1.578
H 0.831 -0.867 -0.139

Structure: CC(=O)C[C@@H](O)/C=C\C(F)F